Relaxed molecules: calculated positions (Å); atoms in the order of the SMILES, hydrogens last

N1: at (0.71, 3.64, -0.76)
C2: at (0.79, 2.50, -0.90)
C3: at (0.90, 1.04, -1.18)
N4: at (2.28, 0.64, -1.42)
C5: at (0.11, 0.78, -2.48)
O6: at (0.65, 1.48, -3.57)
C7: at (0.28, 0.23, -0.06)
C8: at (-0.70, 0.77, 0.77)
C9: at (-1.32, -0.01, 1.74)
C10: at (-0.95, -1.34, 1.88)
C11: at (-1.63, -2.20, 2.90)
F12: at (-0.81, -3.13, 3.40)
F13: at (-2.67, -2.86, 2.36)
F14: at (-2.11, -1.49, 3.92)
C15: at (0.03, -1.89, 1.06)
C16: at (0.64, -1.11, 0.09)
H17: at (2.88, 0.95, -0.68)
H18: at (2.59, 1.07, -2.29)
H19: at (-0.94, 1.01, -2.31)
H20: at (0.21, -0.28, -2.70)
H21: at (0.40, 2.41, -3.49)
H22: at (-0.98, 1.81, 0.67)
H23: at (-2.07, 0.42, 2.39)
H24: at (0.32, -2.93, 1.18)
H25: at (1.41, -1.52, -0.54)

SMILES: N#C[C@](N)(CO)c1ccc(C(F)(F)F)cc1


C1: at (0.27, 1.00, 2.19)
N2: at (0.98, 0.04, 1.37)
C3: at (2.42, 0.22, 1.51)
C4: at (0.59, 0.14, -0.04)
C5: at (-0.80, -0.46, -0.22)
O6: at (-0.87, -1.69, 0.49)
C7: at (-1.15, -0.81, -1.66)
O8: at (-2.37, -1.52, -1.68)
C9: at (-1.40, 0.39, -2.56)
Cl10: at (0.12, 1.12, -3.15)
H11: at (-0.80, 0.83, 2.13)
H12: at (0.57, 0.87, 3.23)
H13: at (0.48, 2.03, 1.89)
H14: at (2.95, -0.52, 0.91)
H15: at (2.70, 0.09, 2.56)
H16: at (2.74, 1.22, 1.19)
H17: at (1.30, -0.43, -0.63)
H18: at (0.61, 1.18, -0.39)
H19: at (-1.57, 0.22, 0.15)
H20: at (-0.21, -1.60, 1.20)
H21: at (-0.34, -1.42, -2.09)
H22: at (-2.32, -2.15, -0.95)
H23: at (-1.96, 1.16, -2.04)
H24: at (-1.96, 0.07, -3.43)

SMILES: CN(C)C[C@H](O)[C@@H](O)CCl